Calculated interaction energies (gas phase, molecules kept rigid in the shapes that they have in contact, zero with the same shapes far apart, machine-learned potential, ±0.1 kcal/mol):

COC(=N)CBr and methanol (CO), N···H:

distance (Å),energy (kcal/mol)
1.55,-2.9
1.75,-6.8
1.95,-7.6
2.15,-7.1
2.35,-6.2
2.65,-4.7
2.95,-3.4
3.45,-2.0
3.95,-1.2
4.95,-0.5
5.95,-0.2
7.95,-0.1

FC[C@@H]1C[N@@]1Br and acetamide (CC(N)=O), N···H:

distance (Å),energy (kcal/mol)
1.63,-5.3
1.83,-9.8
2.03,-10.8
2.23,-10.2
2.43,-9.1
2.73,-7.1
3.03,-5.5
3.53,-3.5
4.03,-2.3
5.03,-1.1
6.03,-0.6
8.03,-0.2

[C-]#[N+]CC#N and dimethyl ether (COC), C···O:

distance (Å),energy (kcal/mol)
2.56,-2.5
2.76,-5.8
2.96,-6.5
3.16,-6.1
3.36,-5.4
3.66,-4.1
3.96,-3.1
4.46,-1.9
4.96,-1.3
5.96,-0.6
6.96,-0.3
8.96,-0.1

CBCC#N and chloromethane (CCl), B···Cl:

distance (Å),energy (kcal/mol)
2.03,-4.8
2.23,-9.4
2.43,-10.4
2.63,-9.9
2.83,-8.7
3.13,-6.8
3.43,-5.1
3.93,-3.1
4.43,-1.9
5.43,-0.9
6.43,-0.4
8.43,-0.2

C#CP(C)C and N-methylacetamide (CNC(C)=O), H···O:

distance (Å),energy (kcal/mol)
1.71,-2.0
1.91,-4.4
2.11,-4.9
2.31,-4.6
2.51,-4.0
2.81,-3.1
3.11,-2.4
3.61,-1.5
4.11,-1.0
5.11,-0.4
6.11,-0.2
8.11,-0.1

CCCC(N)=S and water (O), S···H:

distance (Å),energy (kcal/mol)
1.95,-5.5
2.15,-9.4
2.35,-10.3
2.55,-9.7
2.75,-8.6
3.05,-6.6
3.35,-4.9
3.85,-2.9
4.35,-1.8
5.35,-0.8
6.35,-0.4
8.35,-0.1